## Acidities of O=C(Cc1cccs1)CC(O)C(=O)O, calculated (isolated molecules, 298.15 K, machine-learned potential, ±2 kJ/mol)

ion formed: atom | deprotonation enthalpy (kJ/mol)
O=C(Cc1cccs1)CC(O)C(=O)[O-]: O | 1368.8
O=C(Cc1cccs1)C[C-](O)C(=O)O: C | 1494.0